# Conformers of CN(C)c1cc(CO)oc1O, computed (gas phase, atoms numbered as in the SMILES, hydrogens last, machine-learned potential, ±0.4 kJ/mol)

conformer  shape                                                                       ΔE (kJ/mol)
1          C1-N2-C4-C5 64°; C5-C6-C7-O8 108°; C6-C7-O8-H21 57°; O9-C10-O11-H22 179°    0.00
2          C1-N2-C4-C5 62°; C5-C6-C7-O8 6°; C6-C7-O8-H21 -172°; O9-C10-O11-H22 -180°   9.05
3          C1-N2-C4-C5 61°; C5-C6-C7-O8 -107°; C6-C7-O8-H21 -59°; O9-C10-O11-H22 -37°  13.39
4          C1-N2-C4-C5 -33°; C5-C6-C7-O8 105°; C6-C7-O8-H21 56°; O9-C10-O11-H22 -1°    15.22